**Geometry, calculated (isolated molecules, Å, at the energy minimum)**

C#CC[C@H](Br)CCCF, C7H10BrF

19
C#CC[C@H](Br)CCCF C7H10BrF
C 2.495 2.280 -0.288
C 2.053 1.311 -0.851
C 1.506 0.119 -1.498
C 0.487 -0.577 -0.599
Br -0.017 -2.259 -1.472
C -0.740 0.272 -0.332
C -1.820 -0.378 0.524
C -1.317 -0.896 1.849
F -0.687 0.128 2.551
H 2.889 3.135 0.202
H 1.026 0.392 -2.439
H 2.316 -0.570 -1.734
H 0.965 -0.887 0.327
H -1.170 0.574 -1.289
H -0.384 1.178 0.163
H -2.270 -1.218 -0.009
H -2.609 0.352 0.705
H -0.589 -1.697 1.722
H -2.136 -1.261 2.466

Rotational constants (GHz): 1.030, 0.852, 0.512

C#CC[C@H](Br)CCSC, C7H11BrS

20
C#CC[C@H](Br)CCSC C7H11BrS
C -1.585 0.670 -2.529
C -1.892 0.133 -1.495
C -2.216 -0.534 -0.233
C -0.946 -0.869 0.542
Br -1.453 -1.944 2.099
C -0.181 0.357 0.993
C 1.189 0.059 1.588
S 2.316 -0.819 0.482
C 2.491 0.411 -0.823
H -1.336 1.141 -3.448
H -2.859 0.106 0.373
H -2.770 -1.449 -0.438
H -0.305 -1.526 -0.041
H -0.779 0.903 1.726
H -0.070 1.009 0.123
H 1.664 0.986 1.907
H 1.093 -0.584 2.462
H 1.563 0.553 -1.371
H 3.247 0.035 -1.507
H 2.830 1.360 -0.410

Rotational constants (GHz): 0.994, 0.667, 0.433

C#CC[C@H](Br)CCc1cccs1, C10H11BrS

23
C#CC[C@H](Br)CCc1cccs1 C10H11BrS
C -4.226 -1.432 -0.695
C -3.206 -1.458 -0.055
C -1.963 -1.489 0.713
C -1.061 -0.283 0.477
Br -1.917 1.322 1.208
C -0.708 -0.073 -0.981
C 0.317 1.038 -1.220
C 1.589 0.832 -0.460
C 2.016 1.486 0.663
C 3.250 0.987 1.168
C 3.738 -0.045 0.422
S 2.704 -0.408 -0.896
H -5.131 -1.407 -1.250
H -1.394 -2.380 0.434
H -2.193 -1.569 1.774
H -0.161 -0.390 1.078
H -0.301 -1.022 -1.347
H -1.617 0.129 -1.548
H -0.108 1.995 -0.916
H 0.520 1.101 -2.290
H 1.455 2.292 1.112
H 3.749 1.376 2.042
H 4.648 -0.602 0.566

Rotational constants (GHz): 1.074, 0.341, 0.290

C#CCCC(Br)Br, C5H6Br2

13
C#CCCC(Br)Br C5H6Br2
C 0.902 -2.340 0.687
C 0.741 -1.158 0.863
C 0.509 0.275 1.034
C -0.670 0.772 0.194
C -0.488 0.508 -1.284
Br 1.020 1.492 -2.000
Br -2.101 0.965 -2.250
H 1.056 -3.380 0.547
H 0.304 0.484 2.084
H 1.413 0.822 0.767
H -1.580 0.256 0.504
H -0.816 1.840 0.352
H -0.289 -0.535 -1.499

Rotational constants (GHz): 1.256, 0.769, 0.540

C#CCC[C@H](Br)C#C, C7H7Br

15
C#CCC[C@H](Br)C#C C7H7Br
C -1.749 1.463 -1.971
C -0.624 1.116 -1.711
C 0.720 0.668 -1.352
C 0.694 -0.441 -0.300
C -0.006 -0.035 0.989
Br 0.976 1.428 1.863
C -0.130 -1.139 1.921
C -0.231 -2.083 2.663
H -2.733 1.779 -2.214
H 1.294 1.517 -0.979
H 1.227 0.300 -2.243
H 1.710 -0.758 -0.070
H 0.155 -1.305 -0.695
H -0.981 0.396 0.774
H -0.322 -2.907 3.326

Rotational constants (GHz): 1.690, 0.963, 0.719

C#CCC[C@H](Br)C(=O)OC, C7H9BrO2

19
C#CCC[C@H](Br)C(=O)OC C7H9BrO2
C -0.827 -2.124 2.419
C -0.790 -0.943 2.182
C -0.696 0.482 1.868
C 0.702 0.881 1.377
C 1.097 0.120 0.131
Br 2.930 0.571 -0.369
C 0.237 0.467 -1.063
O -0.383 1.493 -1.179
O 0.249 -0.514 -1.968
C -0.498 -0.231 -3.158
H -0.874 -3.162 2.635
H -1.439 0.741 1.113
H -0.934 1.063 2.759
H 0.713 1.948 1.160
H 1.436 0.679 2.155
H 1.101 -0.954 0.286
H -0.087 0.642 -3.657
H -1.541 -0.047 -2.913
H -0.397 -1.113 -3.779

Rotational constants (GHz): 0.964, 0.701, 0.496